A relaxed molecule, computed positions (Å). Atoms in the order of the SMILES, hydrogens last

# C=C[C@@H]1C(=O)NC(=O)[C@H]1CCO

23
C=C[C@@H]1C(=O)NC(=O)[C@H]1CCO
C -0.992 -1.299 2.303
C -1.511 -1.505 1.095
C -1.082 -0.810 -0.161
C -0.916 -1.786 -1.318
O -1.613 -2.721 -1.606
N 0.203 -1.375 -2.028
C 0.884 -0.324 -1.458
O 1.862 0.194 -1.948
C 0.221 -0.005 -0.127
C 0.024 1.479 0.181
C 1.291 2.273 0.477
O 2.009 2.667 -0.667
H -1.368 -1.836 3.161
H -0.191 -0.594 2.479
H -2.319 -2.214 0.965
H -1.897 -0.147 -0.480
H 0.502 -1.818 -2.883
H 0.889 -0.439 0.625
H -0.623 1.531 1.060
H -0.511 1.963 -0.640
H 1.925 1.702 1.168
H 1.011 3.194 0.986
H 2.202 1.873 -1.182

Double bonds: C1=C2, C4=O5, C7=O8

Angles: C1–C2–C3 125°, C2–C3–C4 112°, C2–C3–C9 118°, C4–C3–C9 105°, C3–C4–O5 128°, C3–C4–N6 107°, O5–C4–N6 125°, C4–N6–C7 114°, N6–C7–O8 124°, N6–C7–C9 108°, O8–C7–C9 128°, C3–C9–C7 104°, C3–C9–C10 114°, C7–C9–C10 116°, C9–C10–C11 116°, C10–C11–O12 114°